Vibrations (computed, gas phase, harmonic)

Cc1ccc(Cc2cc[nH]c2C(F)(F)F)cc1C, C14H14F3N

Frequencies (harmonic, cm-1): 11, 17, 23, 49, 115, 122, 134, 141, 172, 204, 224, 261, 300, 313, 324, 380, 397, 434, 443, 451, 484, 503, 553, 557, 572, 604, 645, 686, 712, 734, 746, 756, 761, 782, 842, 872, 903, 918, 928, 961, 964, 1017, 1021, 1032, 1048, 1072, 1089, 1126, 1150, 1168, 1171, 1174, 1193, 1235, 1245, 1274, 1292, 1315, 1325, 1356, 1363, 1412, 1422, 1448, 1466, 1485, 1489, 1500, 1500, 1501, 1501, 1527, 1543, 1626, 1637, 1666, 3032, 3033, 3046, 3090, 3092, 3093, 3126, 3128, 3156, 3164, 3181, 3250, 3276, 3686
Zero-point energy: 662.4 kJ/mol
Entropy at 298.15 K (vibrations below 60 cm^-1 counted as 60): 544.0 J/(mol K)
Rotational constants (GHz): 0.799, 0.219, 0.203

COC(=O)[C@H](CO)CSC, C6H12O3S

Frequencies (harmonic, cm-1): 46, 64, 94, 108, 142, 156, 185, 193, 206, 259, 288, 313, 360, 399, 532, 566, 693, 730, 766, 813, 846, 900, 933, 972, 987, 1024, 1043, 1110, 1126, 1184, 1191, 1214, 1227, 1258, 1269, 1331, 1357, 1394, 1410, 1458, 1466, 1477, 1485, 1496, 1498, 1507, 1518, 1769, 3006, 3041, 3051, 3070, 3083, 3091, 3124, 3129, 3146, 3155, 3185, 3748
Zero-point energy: 479.6 kJ/mol
Entropy at 298.15 K (vibrations below 60 cm^-1 counted as 60): 457.1 J/(mol K)
Rotational constants (GHz): 1.219, 0.973, 0.652